Tautomeric equilibria (calculated, isolated molecules, 298.15 K, from a machine-learned potential, ±0.4 kcal/mol)

tautomer A	tautomer B	ΔH (A to B) (kcal/mol)	ΔG (A to B) (kcal/mol)
Clc1nnn[nH]1	Clc1nn[nH]n1	-2.3	-2.2
Cn1ccc(O)n1	Cn1ccc(=O)[nH]1	8.0	8.7
Cn1nnc(NN)n1	CN1NN=C(N=N)N1	48.2	48.9
Cn1nnc(NN)n1	Cn1nnc(=NN)[nH]1	29.0	29.4
Cn1nnc(NN)n1	CN1N=C(N=N)NN1	51.2	52.2